**Conformers (calculated, gas phase, atoms numbered as in the SMILES, hydrogens last, from a machine-learned potential, ±0.4 kJ/mol)**

CSC(=O)/C=C\[C@@H](O)C(C)(C)C

| conformer | shape | energy above the lowest (kJ/mol) |
| --- | --- | --- |
| 1 | C1-S2-C3-O4 0°; S2-C3-C5-C6 163°; C5-C6-C7-O8 72°; C6-C7-O8-H19 -71°; C6-C7-C9-C10 57°; hydrogen bond O8-H···O4 2.00 Å | 0.00 |
| 2 | C1-S2-C3-O4 -1°; S2-C3-C5-C6 166°; C5-C6-C7-O8 70°; C6-C7-O8-H19 -71°; C6-C7-C9-C10 58°; hydrogen bond O8-H···O4 1.98 Å | 0.06 |
| 3 | C1-S2-C3-O4 1°; S2-C3-C5-C6 176°; C5-C6-C7-O8 -30°; C6-C7-O8-H19 49°; C6-C7-C9-C10 -68°; hydrogen bond O8-H···O4 1.76 Å | 1.96 |
| 4 | C1-S2-C3-O4 0°; S2-C3-C5-C6 -176°; C5-C6-C7-O8 135°; C6-C7-O8-H19 -71°; C6-C7-C9-C10 62° | 4.87 |

COC(=O)CC(=O)N(C)C[N+](=O)[O-]

| conformer | shape | energy above the lowest (kJ/mol) |
| --- | --- | --- |
| 1 | C1-O2-C3-O4 4°; O2-C3-C5-C6 72°; C3-C5-C6-O7 -110°; C5-C6-N8-C9 -177°; C6-N8-C10-N11 -86° | 0.00 |
| 2 | C1-O2-C3-O4 0°; O2-C3-C5-C6 152°; C3-C5-C6-O7 -101°; C5-C6-N8-C9 8°; C6-N8-C10-N11 -87° | 2.93 |
| 3 | C1-O2-C3-O4 3°; O2-C3-C5-C6 59°; C3-C5-C6-O7 -109°; C5-C6-N8-C9 -9°; C6-N8-C10-N11 84° | 3.25 |
| 4 | C1-O2-C3-O4 -1°; O2-C3-C5-C6 -79°; C3-C5-C6-O7 105°; C5-C6-N8-C9 -15°; C6-N8-C10-N11 82° | 3.34 |
| 5 | C1-O2-C3-O4 -5°; O2-C3-C5-C6 -84°; C3-C5-C6-O7 2°; C5-C6-N8-C9 -14°; C6-N8-C10-N11 82° | 5.65 |

CC(C)c1cc(CCO)on1

| conformer | shape | energy above the lowest (kJ/mol) |
| --- | --- | --- |
| 1 | C1-C2-C4-C5 59°; C5-C6-C7-C8 119°; C6-C7-C8-O9 71°; C7-C8-O9-H24 -56° | 0.00 |
| 2 | C1-C2-C4-C5 64°; C5-C6-C7-C8 97°; C6-C7-C8-O9 -63°; C7-C8-O9-H24 61° | 0.39 |
| 3 | C1-C2-C4-C5 -125°; C5-C6-C7-C8 122°; C6-C7-C8-O9 72°; C7-C8-O9-H24 -56° | 4.40 |
| 4 | C1-C2-C4-C5 62°; C5-C6-C7-C8 112°; C6-C7-C8-O9 -179°; C7-C8-O9-H24 -177° | 4.81 |
| 5 | C1-C2-C4-C5 61°; C5-C6-C7-C8 103°; C6-C7-C8-O9 -179°; C7-C8-O9-H24 -71° | 5.57 |

C[Si](C)(C)N(c1nnc[nH]1)S(=O)(=O)[C@@H](O)c1n[nH]nc1F

| conformer | shape | energy above the lowest (kJ/mol) |
| --- | --- | --- |
| 1 | C1-Si2-N5-C6 -2°; Si2-N5-C6-N7 64°; Si2-N5-S11-O12 128°; N5-S11-C14-O15 -57°; S11-C14-O15-H34 88°; hydrogen bond N10-H···O12 2.27 Å | 0.00 |
| 2 | C1-Si2-N5-C6 123°; Si2-N5-C6-N7 56°; Si2-N5-S11-O12 5°; N5-S11-C14-O15 68°; S11-C14-O15-H34 78° | 4.22 |
| 3 | C1-Si2-N5-C6 5°; Si2-N5-C6-N7 -55°; Si2-N5-S11-O12 -140°; N5-S11-C14-O15 -87°; S11-C14-O15-H34 -41°; hydrogen bond N10-H···O12 2.18 Å; hydrogen bond O15-H···O13 2.20 Å | 4.49 |
| 4 | C1-Si2-N5-C6 115°; Si2-N5-C6-N7 -68°; Si2-N5-S11-O12 -148°; N5-S11-C14-O15 60°; S11-C14-O15-H34 -65°; hydrogen bond O15-H···N7 2.07 Å | 4.69 |
| 5 | C1-Si2-N5-C6 2°; Si2-N5-C6-N7 47°; Si2-N5-S11-O12 14°; N5-S11-C14-O15 -177°; S11-C14-O15-H34 -59°; hydrogen bond N10-H···O13 2.18 Å | 5.74 |